# Bonds broken and formed, computed (gas phase, 298.15 K, bond dissociation enthalpies in kJ/mol, from a machine-learned potential, ±2 kJ/mol)

NC1COC(F)C1 + CCl → CC1COC(F)C1 + NCl
Broken: C-N in NC1COC(F)C1 356, C-Cl in CCl 350
Formed: C-C in CC1COC(F)C1 370, N-Cl in NCl 256
ΔH = 706 - 626 = 80 kJ/mol

NC1COC(N[N+](=O)[O-])C1 + ClCl → NC1COC(Cl)(N[N+](=O)[O-])C1 + Cl
Broken: C-H in NC1COC(N[N+](=O)[O-])C1 399, Cl-Cl in ClCl 242
Formed: C-Cl in NC1COC(Cl)(N[N+](=O)[O-])C1 323, H-Cl in Cl 431
ΔH = 641 - 754 = -113 kJ/mol